Reaction enthalpies from bond strengths, calculated (isolated molecules, 298.15 K, bond dissociation enthalpies in kJ/mol, machine-learned potential, ±2 kJ/mol)

N#CCC(N)CC(F)(F)F + hydrogen fluoride, F -> NC(F)CC(F)(F)F + acetonitrile, CC#N
Broken: C-C in N#CCC(N)CC(F)(F)F 315.0, F-H in hydrogen fluoride, F 570.3
Formed: C-F in NC(F)CC(F)(F)F 469.7, C-H in acetonitrile, CC#N 403.1
ΔH = 885.3 - 872.8 = 12.5 kJ/mol